Bonds broken and formed, calculated (isolated molecules, 298.15 K, bond dissociation enthalpies in kJ/mol, ±2 kJ/mol)

C=C=COC(C)=O + S → C=C=CS + CC(=O)O: ΔH -31.9 kJ/mol
  broken: C-O in C=C=COC(C)=O 312.4, S-H in S 380.5
  formed: C-S in C=C=CS 267.5, O-H in CC(=O)O 457.3

C=C=COC(F)(F)F + O → OC(F)(F)F + C=C=CO: ΔH -5.7 kJ/mol
  broken: C-O in C=C=COC(F)(F)F 329.8, O-H in O 496.4
  formed: C-O in OC(F)(F)F 479.6, O-H in C=C=CO 352.3